**Bond lengths and angles of CO/C(Cc1ccc(C)cc1)=N\CC1CCC1 (computed, gas phase, atoms numbered as in the SMILES, hydrogens last)**

bond: length (Å)
C1-O2: 1.423
O2-C3: 1.361
C3-C4: 1.504
C4-C5: 1.514
C5:C6: 1.392
C6:C7: 1.391
C7:C8: 1.393
C8-C9: 1.502
C8:C10: 1.395
C10:C11: 1.389
C3=N12: 1.267
N12-C13: 1.457
C13-C14: 1.513
C14-C15: 1.545
C15-C16: 1.545
C16-C17: 1.545
C11:C5: 1.395
C17-C14: 1.545
C1-H18: 1.088
C1-H19: 1.085
C1-H20: 1.090
C4-H21: 1.090
C4-H22: 1.088
C6-H23: 1.083
C7-H24: 1.083
C9-H25: 1.091
C9-H26: 1.089
C9-H27: 1.088
C10-H28: 1.083
C11-H29: 1.083
C13-H30: 1.095
C13-H31: 1.095
C14-H32: 1.092
C15-H33: 1.090
C15-H34: 1.089
C16-H35: 1.088
C16-H36: 1.089
C17-H37: 1.088
C17-H38: 1.089

angle: value (degrees)
C1-O2-C3: 119.4
O2-C3-C4: 119.4
O2-C3-N12: 120.4
C4-C3-N12: 120.1
C3-C4-C5: 112.4
C4-C5-C6: 121.0
C4-C5-C11: 120.5
C6-C5-C11: 118.4
C5-C6-C7: 120.8
C6-C7-C8: 121.0
C7-C8-C9: 121.1
C7-C8-C10: 118.0
C9-C8-C10: 120.9
C8-C10-C11: 121.2